Conformers, calculated (isolated molecules, atoms numbered as in the SMILES, hydrogens last, ±0.4 kJ/mol)

C#CNS(=O)(=O)COc1nccc(/C=N/O)c1F:

conformer	shape	ΔE (kJ/mol)
1	C2-N3-S4-O5 176°; N3-S4-C7-O8 55°; S4-C7-O8-C9 180°; C7-O8-C9-N10 -4°; C12-C13-C14-N15 0°	0.0
2	C2-N3-S4-O5 -159°; N3-S4-C7-O8 -60°; S4-C7-O8-C9 -90°; C7-O8-C9-N10 -17°; C12-C13-C14-N15 0°	3.1
3	C2-N3-S4-O5 -88°; N3-S4-C7-O8 110°; S4-C7-O8-C9 -74°; C7-O8-C9-N10 0°; C12-C13-C14-N15 -2°; hydrogen bond N3-H···N10 2.15 Å	7.4
4	C2-N3-S4-O5 179°; N3-S4-C7-O8 40°; S4-C7-O8-C9 62°; C7-O8-C9-N10 -109°; C12-C13-C14-N15 -1°; hydrogen bond N3-H···N10 2.20 Å	7.7
5	C2-N3-S4-O5 -158°; N3-S4-C7-O8 -59°; S4-C7-O8-C9 -178°; C7-O8-C9-N10 0°; C12-C13-C14-N15 0°	8.5

C#CNS(=O)(=O)COc1nccc(/C=N\O)c1F:

conformer	shape	ΔE (kJ/mol)
1	C2-N3-S4-O5 -178°; N3-S4-C7-O8 105°; S4-C7-O8-C9 -75°; C7-O8-C9-N10 5°; C12-C13-C14-N15 -16°; hydrogen bond N3-H···N10 2.23 Å	0.0
2	C2-N3-S4-O5 -47°; N3-S4-C7-O8 105°; S4-C7-O8-C9 -76°; C7-O8-C9-N10 5°; C12-C13-C14-N15 9°; hydrogen bond N3-H···N10 2.25 Å	0.0
3	C2-N3-S4-O5 -177°; N3-S4-C7-O8 -56°; S4-C7-O8-C9 -174°; C7-O8-C9-N10 1°; C12-C13-C14-N15 8°	2.2
4	C2-N3-S4-O5 -177°; N3-S4-C7-O8 77°; S4-C7-O8-C9 -93°; C7-O8-C9-N10 0°; C12-C13-C14-N15 -8°	4.5
5	C2-N3-S4-O5 50°; N3-S4-C7-O8 -61°; S4-C7-O8-C9 -91°; C7-O8-C9-N10 -22°; C12-C13-C14-N15 -127°	5.0